Enthalpies of homolysis, calculated (gas phase, 298.15 K, machine-learned potential, ±1.9 kJ/mol):

O=C1CCC1C(F)(F)F:

bond: radicals formed, enthalpy of homolysis (kJ/mol)
C-F: O=C1CCC1[C](F)F + [F], 526.9
C-H: O=C1C[CH]C1C(F)(F)F + [H], 425.4
C-H: O=C1CC[C]1C(F)(F)F + [H], 403.9
C-H: O=C1[CH]CC1C(F)(F)F + [H], 391.0
C-C: O=C1[CH]CC1 + F[C](F)F, 383.3

O=C1CCC1C(F)F:

C-F: O=C1CCC1[CH]F + [F], 500.3
C-H: O=C1C[CH]C1C(F)F + [H], 425.9
C-H: O=C1CCC1[C](F)F + [H], 423.5
C-H: O=C1CC[C]1C(F)F + [H], 396.5
C-H: O=C1[CH]CC1C(F)F + [H], 390.8
C-C: O=C1[CH]CC1 + F[CH]F, 367.5

O=C1CCC1C1CC1:

C-H: O=C1CCC1C1[CH]C1 + [H], 454.4
C-H: O=C1CCC1[C]1CC1 + [H], 437.4
C-H: O=C1C[CH]C1C1CC1 + [H], 424.2
C-H: O=C1[CH]CC1C1CC1 + [H], 390.1
C-C: O=C1[CH]CC1 + [CH]1CC1, 386.1
C-H: O=C1CC[C]1C1CC1 + [H], 358.9